Geometry and vibrations (computed, isolated molecules, Å, at the energy minimum)

COC(=O)[C@]1(B(O)O)SC[C@H]2CNCC[C@H]21, C9H16BNO4S

Vibrational wavenumbers, cm⁻¹: 34, 40, 76, 89, 102, 124, 158, 171, 174, 210, 226, 281, 284, 318, 337, 362, 366, 398, 439, 472, 544, 559, 574, 624, 639, 681, 753, 763, 776, 784, 802, 812, 884, 901, 914, 938, 968, 988, 1008, 1043, 1054, 1071, 1080, 1086, 1110, 1129, 1148, 1165, 1184, 1194, 1213, 1220, 1250, 1263, 1294, 1304, 1306, 1324, 1343, 1348, 1358, 1372, 1405, 1422, 1472, 1476, 1478, 1494, 1496, 1501, 1506, 1515, 1529, 1737, 2938, 2983, 3046, 3056, 3065, 3066, 3068, 3069, 3089, 3103, 3121, 3153, 3184, 3556, 3712, 3800
Zero-point energy: 166.5 kcal/mol
Entropy at 298.15 K (vibrations below 60 cm^-1 counted as 60): 525.7 J/(mol K)
Rotational constants (GHz): 0.601, 0.437, 0.363

32
C9H16BNO4S
H -0.4340 0.6321 -2.8322
C 0.7742 0.0564 -1.0958
O -2.8952 1.3468 1.3281
H 1.5437 3.5101 0.1277
S -1.9481 -0.1261 -1.1527
C -0.8178 -1.7885 0.7914
H 2.0239 2.4697 1.4712
C 0.2260 0.3808 0.3153
H 1.3439 -0.8708 -1.0266
C -1.1485 -0.3464 0.4534
H 0.5808 -3.9837 0.4644
O -0.5155 -2.1462 1.9122
C -0.4301 -3.9667 0.0661
H -0.3027 -1.1145 -2.5921
H -1.3100 -0.7893 2.9786
C -0.3877 -0.1576 -2.0835
C 1.5965 2.4690 0.4681
H -0.2864 2.1559 1.4616
H 1.1407 1.9671 -2.0435
H -2.9135 1.5293 0.3838
H 3.2703 2.1702 -0.6712
H 2.4254 0.7868 -2.2922
H -0.4415 2.3366 -0.2731
N 2.4528 1.6477 -0.3934
C 1.7217 1.1702 -1.5543
O -1.8967 -0.0236 2.9099
O -0.8147 -2.6199 -0.2474
C 0.1750 1.8922 0.5104
H -0.4873 -4.5064 -0.8717
H 0.8991 -0.0309 1.0696
B -2.0337 0.3403 1.6192
H -1.1108 -4.3907 0.7985

COC(=O)[C@]1(B(O)O)SC[C@H]2CNCC[C@@H]21, C9H16BNO4S

Vibrational wavenumbers, cm⁻¹: 44, 73, 80, 90, 105, 140, 155, 169, 174, 218, 228, 271, 322, 339, 358, 362, 379, 388, 417, 468, 480, 531, 546, 573, 636, 676, 721, 737, 793, 797, 824, 836, 866, 896, 908, 927, 965, 984, 1023, 1033, 1056, 1070, 1104, 1118, 1137, 1142, 1167, 1172, 1180, 1184, 1206, 1223, 1234, 1268, 1285, 1315, 1327, 1335, 1368, 1371, 1388, 1401, 1404, 1428, 1450, 1479, 1483, 1489, 1493, 1497, 1504, 1507, 1512, 1736, 2926, 2940, 3019, 3044, 3055, 3068, 3076, 3087, 3098, 3109, 3122, 3153, 3182, 3541, 3664, 3854
Zero-point energy: 166.5 kcal/mol
Entropy at 298.15 K (vibrations below 60 cm^-1 counted as 60): 522.6 J/(mol K)
Rotational constants (GHz): 0.615, 0.420, 0.368

32
C9H16BNO4S
S 0.8287 0.5518 -2.3513
C -0.4249 -1.2069 -0.7606
H -2.3696 3.2487 0.5861
H 0.8447 -2.3060 2.0696
B 2.2647 1.5142 -0.2104
H -1.4076 -0.7377 -0.7753
H 0.4148 -3.1088 -0.2334
O -0.0447 3.2146 -0.5097
H -0.9073 0.1513 1.6660
O 3.2151 0.5950 0.1219
C -0.1397 -1.8127 2.0503
H 4.0684 1.0175 0.2420
H 1.7956 3.3484 -0.4454
H 1.0264 -1.8471 -2.2351
O 2.5918 2.8239 -0.2694
C -0.2691 2.0235 -0.4161
C 0.5125 -0.3974 0.1309
C 0.0428 -0.3745 1.5798
N -1.0775 -2.5032 1.1703
H -0.5413 -1.8304 3.0628
H 0.7785 0.1285 2.2110
H -1.2687 -3.1992 -0.7837
H -0.5227 -1.3414 -2.9425
C 0.1936 -1.1493 -2.1464
C -2.5331 2.5500 -0.2297
H -2.5400 3.0923 -1.1711
O -1.5031 1.5520 -0.2450
C -0.5677 -2.6096 -0.1923
H -1.2742 -3.4246 1.5357
H -3.4584 2.0035 -0.0903
H 1.4737 -0.9232 0.1152
C 0.7981 0.9569 -0.5341